Conformers (calculated, gas phase, atoms numbered as in the SMILES, hydrogens last, ±0.4 kJ/mol)

COc1ccc(C[S@](C)=O)cc1

conformer: shape | relative energy (kJ/mol)
1: C1-O2-C3-C4 -1°; C5-C6-C7-S8 69°; C6-C7-S8-C9 53° | 0.00
2: C1-O2-C3-C4 -1°; C5-C6-C7-S8 -71°; C6-C7-S8-C9 -67° | 1.34
3: C1-O2-C3-C4 -178°; C5-C6-C7-S8 -69°; C6-C7-S8-C9 -67° | 1.49
4: C1-O2-C3-C4 0°; C5-C6-C7-S8 -72°; C6-C7-S8-C9 -179° | 3.82

CC[C@H]1Cc2[nH]nc(CCc3ccccc3C(N)=O)c2C1

1: C1-C2-C3-C4 176°; N7-C8-C9-C10 -74°; C8-C9-C10-C11 -49°; C9-C10-C11-C12 -65°; C15-C16-C17-N18 139°; hydrogen bond N18-H···N7 2.02 Å | 0.00
2: C1-C2-C3-C4 62°; N7-C8-C9-C10 -112°; C8-C9-C10-C11 72°; C9-C10-C11-C12 87°; C15-C16-C17-N18 -45° | 1.97
3: C1-C2-C3-C4 70°; N7-C8-C9-C10 112°; C8-C9-C10-C11 -43°; C9-C10-C11-C12 115°; C15-C16-C17-N18 -66°; hydrogen bond N18-H···N7 2.24 Å | 2.72
4: C1-C2-C3-C4 62°; N7-C8-C9-C10 91°; C8-C9-C10-C11 59°; C9-C10-C11-C12 -103°; C15-C16-C17-N18 42° | 3.55
5: C1-C2-C3-C4 62°; N7-C8-C9-C10 -100°; C8-C9-C10-C11 -176°; C9-C10-C11-C12 -86°; C15-C16-C17-N18 -38° | 7.39

COC(=O)[C@H]1C[C@H](F)[C@H]2CCS[C@H](Cc3ccccc3)[C@H]21

1: C1-O2-C3-O4 -6°; O2-C3-C5-C6 162°; S12-C13-C14-C15 170°; C13-C14-C15-C16 -75°; C7 on C9 equatorial; C14 on C13 axial; C5 on C21 axial | 0.00
2: C1-O2-C3-O4 -6°; O2-C3-C5-C6 162°; S12-C13-C14-C15 62°; C13-C14-C15-C16 -105°; C7 on C9 equatorial; C14 on C13 axial; C5 on C21 axial | 3.78
3: C1-O2-C3-O4 0°; O2-C3-C5-C6 93°; S12-C13-C14-C15 166°; C13-C14-C15-C16 -67° | 10.82
4: C1-O2-C3-O4 -2°; O2-C3-C5-C6 158°; S12-C13-C14-C15 72°; C13-C14-C15-C16 -104°; C7 on C9 axial; C14 on C13 equatorial; C5 on C21 equatorial | 12.45
5: C1-O2-C3-O4 0°; O2-C3-C5-C6 142°; S12-C13-C14-C15 66°; C13-C14-C15-C16 -105° | 12.84